# Enthalpies of isomers, calculated (gas phase, 298.15 K)

## C8H10O (±0.19 kcal/mol)

{"isomer": "C#C/C=C/O[C@@H](C)C=C", "delta_h_relative_to_the_lowest_isomer_listed_kcal_per_mol": 0.0}
{"isomer": "C#C/C=C\\O[C@@H](C)C=C", "delta_h_relative_to_the_lowest_isomer_listed_kcal_per_mol": 0.3}

## C7H12OSSi (±0.2 kcal/mol)

{"isomer": "C=C[C@@H](S/C=C/[SiH3])[C@@H]1CO1", "delta_h_relative_to_the_lowest_isomer_listed_kcal_per_mol": 0.0}
{"isomer": "C=C[C@@H](S/C=C\\[SiH3])[C@@H]1CO1", "delta_h_relative_to_the_lowest_isomer_listed_kcal_per_mol": 1.1}
{"isomer": "C=C[C@@H](S/C=C\\[SiH3])[C@H]1CO1", "delta_h_relative_to_the_lowest_isomer_listed_kcal_per_mol": 1.4}
{"isomer": "C=C[C@@H](S/C=C/[SiH3])[C@H]1CO1", "delta_h_relative_to_the_lowest_isomer_listed_kcal_per_mol": 0.5}

## C11H14BrClN3O3P (±0.3 kcal/mol)

{"isomer": "CP(C)[C@@]1(Cl)CN[C@@H](/C(=N\\c2ccoc2)[N+](=O)[O-])[C@@H]1Br", "delta_h_relative_to_the_lowest_isomer_listed_kcal_per_mol": 1.3}
{"isomer": "CP(C)[C@@]1(Cl)CN[C@@H](/C(=N/c2ccoc2)[N+](=O)[O-])[C@@H]1Br", "delta_h_relative_to_the_lowest_isomer_listed_kcal_per_mol": 0.0}
{"isomer": "CP(C)[C@@]1(Cl)CN[C@@H](/C(=N\\c2ccoc2)[N+](=O)[O-])[C@H]1Br", "delta_h_relative_to_the_lowest_isomer_listed_kcal_per_mol": 4.1}
{"isomer": "CP(C)[C@@]1(Cl)CN[C@@H](/C(=N/c2ccoc2)[N+](=O)[O-])[C@H]1Br", "delta_h_relative_to_the_lowest_isomer_listed_kcal_per_mol": 1.3}

## C13H13FN2O4 (±0.3 kcal/mol)

{"isomer": "CO[C@@]1(C(=O)O)C[C@@H](O)C[C@H](C#CF)c2cnncc21", "delta_h_relative_to_the_lowest_isomer_listed_kcal_per_mol": 0.0}
{"isomer": "CO[C@@]1(C(=O)O)C[C@H](O)C[C@H](C#CF)c2cnncc21", "delta_h_relative_to_the_lowest_isomer_listed_kcal_per_mol": 1.4}
{"isomer": "CO[C@@]1(C(=O)O)C[C@H](O)C[C@@H](C#CF)c2cnncc21", "delta_h_relative_to_the_lowest_isomer_listed_kcal_per_mol": 0.8}
{"isomer": "CO[C@@]1(C(=O)O)C[C@@H](O)C[C@@H](C#CF)c2cnncc21", "delta_h_relative_to_the_lowest_isomer_listed_kcal_per_mol": 2.1}

## C17H21NO3 (±0.3 kcal/mol)

{"isomer": "C#C[C@@H]1[C@@H](CO)CCCC[C@@]1(N)OC(=O)c1ccccc1", "delta_h_relative_to_the_lowest_isomer_listed_kcal_per_mol": 2.6}
{"isomer": "C#C[C@@H]1[C@H](CO)CCCC[C@]1(N)OC(=O)c1ccccc1", "delta_h_relative_to_the_lowest_isomer_listed_kcal_per_mol": 1.9}
{"isomer": "C#C[C@@H]1[C@@H](CO)CCCC[C@]1(N)OC(=O)c1ccccc1", "delta_h_relative_to_the_lowest_isomer_listed_kcal_per_mol": 1.6}
{"isomer": "C#C[C@@H]1[C@H](CO)CCCC[C@@]1(N)OC(=O)c1ccccc1", "delta_h_relative_to_the_lowest_isomer_listed_kcal_per_mol": 0.0}

## C14H13F3N2O (±0.9 kcal/mol)

{"isomer": "FC(F)(F)O[C@@H]1CC[C@@H](C#Cc2ncnc3c2CC3)C1", "delta_h_relative_to_the_lowest_isomer_listed_kcal_per_mol": 16.3}
{"isomer": "CN(C)c1ccc(C(F)(F)F)c2c(/C=N/O)cccc12", "delta_h_relative_to_the_lowest_isomer_listed_kcal_per_mol": 0.0}

## C5H9NO (±0.17 kcal/mol)

{"isomer": "N/C=C(/O)C1CC1", "delta_h_relative_to_the_lowest_isomer_listed_kcal_per_mol": 4.1}
{"isomer": "N/C=C(\\O)C1CC1", "delta_h_relative_to_the_lowest_isomer_listed_kcal_per_mol": 0.0}

## C10H14N2 (±0.5 kcal/mol)

{"isomer": "c1nncc2c1CCCCCC2", "delta_h_relative_to_the_lowest_isomer_listed_kcal_per_mol": 28.3}
{"isomer": "CC(C)C#Cc1cc[nH]c1CN", "delta_h_relative_to_the_lowest_isomer_listed_kcal_per_mol": 43.4}
{"isomer": "NN[C@@H]1CCCc2ccccc21", "delta_h_relative_to_the_lowest_isomer_listed_kcal_per_mol": 23.9}
{"isomer": "CC(C)c1ncc2c(n1)CCC2", "delta_h_relative_to_the_lowest_isomer_listed_kcal_per_mol": 0.0}
{"isomer": "c1cc2c(cn1)CCCCCN2", "delta_h_relative_to_the_lowest_isomer_listed_kcal_per_mol": 13.3}
{"isomer": "c1ccc(CN[C@@H]2CCN2)cc1", "delta_h_relative_to_the_lowest_isomer_listed_kcal_per_mol": 33.8}
{"isomer": "CCc1ccnc2c1CCNC2", "delta_h_relative_to_the_lowest_isomer_listed_kcal_per_mol": 7.5}
{"isomer": "C=Cn1cnc2c1CCCCC2", "delta_h_relative_to_the_lowest_isomer_listed_kcal_per_mol": 18.5}
{"isomer": "c1ncc2c(n1)CCCCCC2", "delta_h_relative_to_the_lowest_isomer_listed_kcal_per_mol": 5.4}
{"isomer": "c1cnc2c(n1)CCCCCC2", "delta_h_relative_to_the_lowest_isomer_listed_kcal_per_mol": 8.8}
{"isomer": "c1n[nH]c2c1CC[C@@H]1CCC[C@H]21", "delta_h_relative_to_the_lowest_isomer_listed_kcal_per_mol": 11.4}
{"isomer": "c1cc2c(cn1)CCCNCC2", "delta_h_relative_to_the_lowest_isomer_listed_kcal_per_mol": 13.2}